**Stick-man of single atoms of Mg and O, Mg9O10, computed**

Start (Å):
O 1.87 -0.02 0.03
Mg 0.94 1.55 0.10
O -1.06 1.55 0.03
Mg -1.81 0.08 0.06
O -0.78 -1.65 -0.04
Mg 0.93 -1.55 0.02
O 0.05 -3.85 -0.08
Mg -0.09 -5.51 0.09
O 0.13 -7.47 0.04
Mg -4.26 -1.28 -0.04
O -2.64 -2.29 -0.06
Mg 2.58 -2.76 0.01
O 4.40 -1.98 0.03
Mg -3.20 -12.41 0.06
O -2.31 -11.07 0.09
Mg -1.31 -9.69 0.10
O 1.37 -9.65 -0.02
Mg 2.11 -11.10 0.08
O 3.12 -12.44 -0.02

Relaxed: Mg9O10
Energy released: 2391 kJ/mol, ±2%